# Bonds broken and formed, computed (gas phase, 298.15 K, bond dissociation enthalpies in kcal/mol, from a machine-learned potential, ±0.5 kcal/mol)

CS(=O)(=O)OCC(F)F + [H][H] (hydrogen) → CC(F)F + CS(=O)(=O)O: ΔH -22.3 kcal/mol
  broken: C-O in CS(=O)(=O)OCC(F)F 86.5, H-H in [H][H] (hydrogen) 104.1
  formed: C-H in CC(F)F 104.9, O-H in CS(=O)(=O)O 108.0